Heats of reaction (computed, isolated molecules, 298.15 K, ±0.02 eV)

| reaction | type | reaction enthalpy (eV) | ΔG (eV) |
| --- | --- | --- | --- |
| CCC=CCC(C)(C)C + C=CC=C → CCC1CC=CCC1CC(C)(C)C | Diels-Alder reaction with 1,3-butadiene | -1.541 | -0.857 |
| C=CC1CC1CCO + [H][H] → CCC1CC1CCO | hydrogenation of the C=C bond | -1.331 | -0.947 |
| NCCCOC=O + O → NCCCO + O=CO | hydrolysis of the C(=O)-O bond | 0.093 | 0.065 |